## Enthalpies of homolysis, calculated (isolated molecules, 298.15 K, ±1.9 kJ/mol)

### O=C(O)C1CCC1O

bond	radicals formed	enthalpy of homolysis (kJ/mol)
C-H	O=C(O)[C]1CCC1O + hydrogen atom, [H]	398
C-C	O=[C]O + OC1[CH]CC1	399
C-H	O=C(O)C1CC[C]1O + hydrogen atom, [H]	405
C-O	O=C(O)C1[CH]CC1 + hydroxyl radical, [OH]	416
C-H	O=C(O)C1[CH]CC1O + hydrogen atom, [H]	422
C-H	O=C(O)C1C[CH]C1O + hydrogen atom, [H]	424
O-H	[O]C1CCC1C(=O)O + hydrogen atom, [H]	441
C-O	O=[C]C1CCC1O + hydroxyl radical, [OH]	461
O-H	[O]C(=O)C1CCC1O + hydrogen atom, [H]	463

### ON=Cc1ncn[nH]1

bond	radicals formed	enthalpy of homolysis (kJ/mol)
N-O	hydroxyl radical, [OH] + [N]=Cc1ncn[nH]1	274
O-H	[O]N=Cc1ncn[nH]1 + hydrogen atom, [H]	355
N-H	ON=CC1=NC=N[N]1 + hydrogen atom, [H]	443
C-H	ON=[C]c1ncn[nH]1 + hydrogen atom, [H]	459
C-H	ON=Cc1n[c]n[nH]1 + hydrogen atom, [H]	499
C-C	[CH]=NO + [c]1ncn[nH]1	503